## Calculated bonds broken and formed (isolated molecules, 298.15 K, bond dissociation enthalpies in kJ/mol, ±3 kJ/mol)

COC(=O)c1cc(S)cc(C(=O)O)c1 + N -> COC(=O)c1cc(N)cc(S)c1 + O=CO: ΔH 43.4 kJ/mol
  broken: C-C in COC(=O)c1cc(S)cc(C(=O)O)c1 445.1, N-H in N 448.6
  formed: C-N in COC(=O)c1cc(N)cc(S)c1 438.7, C-H in O=CO 411.6

COC(=O)c1cc(S)cc(NC(C)=O)c1 + CCl -> C + CC(=O)Nc1cc(S)cc(C(=O)OCCl)c1: ΔH -10.2 kJ/mol
  broken: H-C in COC(=O)c1cc(S)cc(NC(C)=O)c1 415.4, C-Cl in CCl 349.7
  formed: H-C in C 438.0, C-Cl in CC(=O)Nc1cc(S)cc(C(=O)OCCl)c1 337.3

COc1cc(C#N)cc(C(C)C)c1 + ClCl -> Cl + CC(C)c1cc(C#N)cc(OCCl)c1: ΔH -123.0 kJ/mol
  broken: H-C in COc1cc(C#N)cc(C(C)C)c1 411.2, Cl-Cl in ClCl 242.0
  formed: H-Cl in Cl 431.1, C-Cl in CC(C)c1cc(C#N)cc(OCCl)c1 345.1